Enthalpies of homolysis (calculated, gas phase, 298.15 K, ±0.5 kcal/mol):

CSC=CC(C)=O

| bond | radicals formed | enthalpy of homolysis (kcal/mol) |
| --- | --- | --- |
| C-S | [CH3] + CC(=O)C=C[S] | 66.1 |
| C-C | CSC=C[C]=O + [CH3] | 84.0 |
| C-S | C[S] + [CH]=CC(C)=O | 86.3 |
| C-H | [CH2]SC=CC(C)=O + [H] | 94.3 |
| C-H | [CH2]C(=O)C=CSC + [H] | 96.0 |
| C-C | [CH]=CSC + C[C]=O | 97.8 |
| C-H | CS[C]=CC(C)=O + [H] | 104.1 |
| C-H | CSC=[C]C(C)=O + [H] | 111.9 |

CSCC(=O)C=CCC(C)=O

| bond | radicals formed | enthalpy of homolysis (kcal/mol) |
| --- | --- | --- |
| C-C | [CH2]C=CC(=O)CSC + C[C]=O | 65.8 |
| C-S | C[S] + [CH2]C(=O)C=CCC(C)=O | 68.4 |
| C-S | [CH3] + CC(=O)CC=CC(=O)C[S] | 75.8 |
| C-C | [CH2]SC + CC(=O)CC=C[C]=O | 76.9 |
| C-H | CSCC(=O)C=C[CH]C(C)=O + [H] | 80.8 |
| C-C | CSCC(=O)C=CC[C]=O + [CH3] | 85.6 |
| C-H | CS[CH]C(=O)C=CCC(C)=O + [H] | 85.6 |
| C-H | [CH2]SCC(=O)C=CCC(C)=O + [H] | 95.0 |
| C-C | [CH]=CC(=O)CSC + [CH2]C(C)=O | 96.0 |
| C-H | [CH2]C(=O)CC=CC(=O)CSC + [H] | 97.1 |
| C-C | CSC[C]=O + [CH]=CCC(C)=O | 97.8 |
| C-H | CSCC(=O)C=[C]CC(C)=O + [H] | 108.1 |
| C-H | CSCC(=O)[C]=CCC(C)=O + [H] | 111.1 |

CSCC(=O)C=CCCl

| bond | radicals formed | enthalpy of homolysis (kcal/mol) |
| --- | --- | --- |
| C-Cl | [CH2]C=CC(=O)CSC + [Cl] | 65.7 |
| C-S | C[S] + [CH2]C(=O)C=CCCl | 67.2 |
| C-S | [CH3] + O=C(C=CCCl)C[S] | 75.3 |
| C-C | [CH2]SC + O=[C]C=CCCl | 76.8 |
| C-H | CSCC(=O)C=C[CH]Cl + [H] | 80.5 |
| C-H | CS[CH]C(=O)C=CCCl + [H] | 85.0 |
| C-H | [CH2]SCC(=O)C=CCCl + [H] | 94.6 |
| C-C | CSC[C]=O + [CH]=CCCl | 97.3 |
| C-C | [CH]=CC(=O)CSC + [CH2]Cl | 99.3 |
| C-H | CSCC(=O)C=[C]CCl + [H] | 108.0 |
| C-H | CSCC(=O)[C]=CCCl + [H] | 109.9 |